**Proton affinities, computed (gas phase, 298.15 K, ±0.5 kcal/mol)**

O=[N+]([O-])c1csc([N+](=O)[O-])n1

ion formed,atom,proton affinity (kcal/mol)
O=[N+]([O-])c1csc([N+](=O)[O-])[nH+]1,N,187.5

O=[N+]([O-])c1nc(Br)cs1

ion formed,atom,proton affinity (kcal/mol)
O=[N+]([O-])c1[nH+]c(Br)cs1,N,197.0

O=[N+]([O-])c1nc(C(F)(F)F)cs1

ion formed,atom,proton affinity (kcal/mol)
O=[N+]([O-])c1[nH+]c(C(F)(F)F)cs1,N,191.0

O=[N+]([O-])c1nc(CO)cs1

ion formed,atom,proton affinity (kcal/mol)
O=[N+]([O-])c1[nH+]c(CO)cs1,N,206.4

O=[N+]([O-])c1nccs1

ion formed,atom,proton affinity (kcal/mol)
O=[N+]([O-])c1[nH+]ccs1,N,200.5

OCc1csc(-c2ccccc2)n1

ion formed,atom,proton affinity (kcal/mol)
OCc1csc(-c2ccccc2)[nH+]1,N,227.0